Isomers, computed (gas phase, 298.15 K, ±1.2 kJ/mol):

C10H13NS

isomer             ΔH relative to the lowest isomer listed (kJ/mol)
CSC/C=N\Cc1ccccc1  15
CSC/C=N/Cc1ccccc1  0

C13H17BF3N3O4

isomer                                               ΔH relative to the lowest isomer listed (kJ/mol)
O=C(N[C@@H]1CCC[C@H](OC(F)(F)F)CC1)c1cc(B(O)O)cnn1   6
O=C(N[C@@H]1CCC[C@@H](OC(F)(F)F)CC1)c1cc(B(O)O)cnn1  0

C17H28N2OSSi

isomer                                                ΔH relative to the lowest isomer listed (kJ/mol)
C[Si](C)(C)[C@@H]1CNCN(CSc2ccccc2)[C@H]2CCO[C@H]12    10
C[Si](C)(C)[C@@H]1CNCN(CSc2ccccc2)[C@H]2CCO[C@@H]12   8
C[Si](C)(C)[C@@H]1CNCN(CSc2ccccc2)[C@@H]2CCO[C@@H]21  4
C[Si](C)(C)[C@@H]1CNCN(CSc2ccccc2)[C@@H]2CCO[C@H]21   0

C9H18F2N2

isomer                           ΔH relative to the lowest isomer listed (kJ/mol)
CC(C)(C)[C@@H]1NCNC[C@H]1C(F)F   9
CC(C)(C)[C@@H]1NCNC[C@@H]1C(F)F  0

C15H24BN3O3S

isomer                                                         ΔH relative to the lowest isomer listed (kJ/mol)
OB(O)c1[nH]ncc1CN[C@@H]1C[C@H]2C[C@@H]3CCCO[C@H]3C[C@@H]2S1    44
OB(O)c1[nH]ncc1CN[C@@H]1C[C@@H]2C[C@@H]3CCCO[C@@H]3C[C@@H]2S1  41
OB(O)c1[nH]ncc1CN[C@@H]1C[C@H]2C[C@@H]3CCCO[C@@H]3C[C@@H]2S1   24
OB(O)c1[nH]ncc1CN[C@@H]1C[C@@H]2C[C@@H]3CCCO[C@H]3C[C@H]2S1    0

C11H11N3

isomer                    ΔH relative to the lowest isomer listed (kJ/mol)
N#CC/C=C\C=N/c1ccc(N)cc1  22
N#CC/C=C/C=N\c1ccc(N)cc1  13
N#CC/C=C\C=N\c1ccc(N)cc1  8
N#CC/C=C/C=N/c1ccc(N)cc1  0